**Heats of reaction (computed, isolated molecules, 298.15 K, from a machine-learned potential, ±3 kJ/mol)**

reaction: type, ΔH (kJ/mol), ΔG (kJ/mol)
C#Cc1cccc(C(=O)CO)c1 + O[N+](=O)[O-] (nitric acid) → C#Cc1cc(C(=O)CO)ccc1[N+](=O)[O-] + O (water): nitration of the aromatic ring with nitric acid, -99.0, -93.2
C#Cc1cccc(C(=O)CO)c1 + ClCl (chlorine) → C#Cc1ccc(Cl)c(C(=O)CO)c1 + Cl (hydrogen chloride): chlorination of the aromatic ring, -99.7, -99.0
C#Cc1cccc(C(=O)COC(C)=O)c1 + C (methane) → C#Cc1cccc(C)c1 + CC(=O)OCC=O: exchange of groups with methane, 41.9, 27.0
C#Cc1cccc(C(=O)COC(C)=O)c1 + NO (hydroxylamine) → C#Cc1cccc(C(COC(C)=O)=NO)c1 + O (water): oxime formation, -40.4, -33.5
C#Cc1cccc(C(=O)CS(C)(=O)=O)c1 + [H][H] (hydrogen) → C=Cc1cccc(C(=O)CS(C)(=O)=O)c1: hydrogenation of the C#C bond to C=C, -174.9, -137.7
C#Cc1cccc(C(=O)CS(C)(=O)=O)c1 + CO (methanol) → C#Cc1cccc(C(O)(CS(C)(=O)=O)OC)c1: addition of methanol to the carbonyl group, -53.1, 3.4
C#Cc1cccc(C(=O)CSC)c1 + C (methane) → C#Cc1cccc(C)c1 + CSCC=O: exchange of groups with methane, 39.7, 25.4
C#Cc1cccc(C(=O)CSC)c1 + ClCl (chlorine) → C#Cc1cc(C(=O)CSC)ccc1Cl + Cl (hydrogen chloride): chlorination of the aromatic ring, -118.2, -115.6
C#Cc1cccc(C(=O)C[N+](=O)[O-])c1 + C (methane) → C#C (acetylene) + Cc1cccc(C(=O)C[N+](=O)[O-])c1: exchange of groups with methane, 29.4, 26.6
C#Cc1cccc(C(=O)C[N+](=O)[O-])c1 + ClCl (chlorine) → C#Cc1cc(Cl)cc(C(=O)C[N+](=O)[O-])c1 + Cl (hydrogen chloride): chlorination of the aromatic ring, -116.0, -113.1
C=CCC(=O)c1cccc(C(=O)O)c1 + ClCl (chlorine) → C=CCC(=O)c1cc(Cl)cc(C(=O)O)c1 + Cl (hydrogen chloride): chlorination of the aromatic ring, -118.2, -115.7
C=CCC(=O)c1cccc(C(=O)O)c1 + C (methane) → C=C (ethylene) + CCC(=O)c1cccc(C(=O)O)c1: exchange of groups with methane, 15.2, 10.6
C=CCC(=O)c1cccc(C(C)C)c1 + [H][H] (hydrogen) → C=CCC(O)c1cccc(C(C)C)c1: hydrogenation of the C=O bond, -55.4, -18.4
C=CCC(=O)c1cccc(C(C)C)c1 + C (methane) → C=CCC(=O)c1cccc(C)c1 + CCC (propane): exchange of groups with methane, 16.5, 5.8
C=CCC(=O)c1cccc(C2CC2)c1 + C (methane) → C=C (ethylene) + CCC(=O)c1cccc(C2CC2)c1: exchange of groups with methane, 16.4, 12.8
C=CCC(=O)c1cccc(C2CC2)c1 + ClCl (chlorine) → C=CCC(=O)c1cccc(C2CC2)c1Cl + Cl (hydrogen chloride): chlorination of the aromatic ring, -102.1, -99.0